# Electron affinities of radicals (computed, gas phase, 298.15 K, machine-learned potential, ±0.4 kcal/mol)

radical: anion; electron affinity (kcal/mol)
C=C(C[NH])C1CO1: C=C(C[NH-])C1CO1; 25.8
C=C([NH])C1CO1: C=C([NH-])C1CO1; 33.0
C=C([CH]C(=O)O)C1CO1: C=C([CH-]C(=O)O)C1CO1; 46.6
C=C([O])C1CO1: C=C([O-])C1CO1; 47.3
C=C(C[O])C1CO1: C=C(C[O-])C1CO1; 50.0
C=C([S])C1CO1: C=C([S-])C1CO1; 55.5
C=C(CC([O])=O)C1CO1: C=C(CC(=O)[O-])C1CO1; 84.4